Isomers, calculated (isolated molecules, 298.15 K, ±0.3 kcal/mol):

C8H7F3O:

isomer	relative enthalpy (kcal/mol)
FC(F)(F)[C@H]1C[C@@H]1c1ccco1	0.0
FC(F)(F)[C@H]1C[C@H]1c1ccco1	2.4

C4H8O3S:

isomer	relative enthalpy (kcal/mol)
C[C@H]1O[C@@H]1S(C)(=O)=O	36.6
CCOC(=O)[C@H](O)S	0.0
O=C(CO)C[C@H](O)S	9.2
C[S@](=O)/C=C\COO	97.8

C15H17N:

isomer	relative enthalpy (kcal/mol)
C=C[C@H](C#CC)N/C=C\c1ccc(C)cc1	0.3
C=C[C@H](C#CC)N/C=C/c1ccc(C)cc1	0.0